## Reaction enthalpies from bond strengths, calculated (gas phase, 298.15 K, bond dissociation enthalpies in kcal/mol, from a machine-learned potential, ±0.5 kcal/mol)

Nc1ccc(Br)o1 + chlorine (ClCl) -> Nc1oc(Br)cc1Cl + hydrogen chloride (Cl)
Broken: C-H in Nc1ccc(Br)o1 120.5, Cl-Cl in chlorine (ClCl) 57.8
Formed: C-Cl in Nc1oc(Br)cc1Cl 102.0, H-Cl in hydrogen chloride (Cl) 103.0
ΔH = 178.3 - 205.0 = -26.7 kcal/mol

O=C(O)Cc1ccc(F)o1 + chlorine (ClCl) -> Fc1ccc(CCl)o1 + O=C(O)Cl
Broken: C-C in O=C(O)Cc1ccc(F)o1 75.2, Cl-Cl in chlorine (ClCl) 57.8
Formed: C-Cl in Fc1ccc(CCl)o1 66.9, C-Cl in O=C(O)Cl 84.1
ΔH = 133.0 - 151.0 = -18.0 kcal/mol

O=C(O)c1ccc(Cl)o1 + methane (C) -> CC(=O)c1ccc(Cl)o1 + water (O)
Broken: C-O in O=C(O)c1ccc(Cl)o1 108.5, C-H in methane (C) 104.7
Formed: C-C in CC(=O)c1ccc(Cl)o1 87.0, O-H in water (O) 118.6
ΔH = 213.2 - 205.6 = 7.6 kcal/mol